Reaction thermochemistry, computed (isolated molecules, 298.15 K, from a machine-learned potential, ±0.03 eV):

reaction	reaction enthalpy (eV)
CCS(=O)(=O)NCC(C)(C)C + C = CC + CC(C)(C)CNS(C)(=O)=O	0.166
CCS(=O)(=O)NCC(C)(C)C + ClCl = CCS(=O)(=O)NC(Cl)C(C)(C)C + Cl	-1.431
CCS(=O)(=O)NCC(C)(C)C + ClCl = CC(C)(C)CNS(=O)(=O)CCCl + Cl	-1.200
C[Si](C)(C)COS(=O)(=O)O + ClCl = C[Si](C)(CCl)COS(=O)(=O)O + Cl	-1.119
C[Si](C)(C)COS(=O)(=O)O + ClCl = C[Si](C)(C)C(Cl)OS(=O)(=O)O + Cl	-1.261
C[Si](C)(C)COS(=O)(=O)O + O = C[Si](C)(C)CO + O=S(=O)(O)O	0.326
CC(CCS)OS(C)(=O)=O + N = CC(N)CCS + CS(=O)(=O)O	0.195
CC(CCS)OS(C)(=O)=O + C = CCCS + CCOS(C)(=O)=O	0.368
CC(CCS)OS(C)(=O)=O + ClCl = CS(=O)(=O)OC(CCl)CCS + Cl	-1.160
CC(CCS)OS(C)(=O)=O + O = CC(O)CCS + CS(=O)(=O)O	0.275
CC(CCS)OS(C)(=O)=O + ClCl = CC(OS(C)(=O)=O)C(Cl)CS + Cl	-1.197
CS(=O)(=O)c1cccc(C(=O)NCN)c1 + O[N+](=O)[O-] = CS(=O)(=O)c1cc(C(=O)NCN)ccc1[N+](=O)[O-] + O	-0.961
CS(=O)(=O)c1cccc(C(=O)NCN)c1 + ClCl = CS(=O)(=O)c1ccc(Cl)c(C(=O)NCN)c1 + Cl	-1.119
CS(=O)(=O)c1cccc(C(=O)NCN)c1 + ClCl = NCNC(=O)c1cccc(S(=O)(=O)CCl)c1 + Cl	-0.953
CS(=O)(=O)c1cccc(C(=O)NCN)c1 + C = Cc1cccc(S(C)(=O)=O)c1 + NCNC=O	0.355
CS(=O)(=O)c1cccc(C(=O)NCN)c1 + O = CS(=O)(=O)c1cccc(C(=O)O)c1 + NCN	0.290
CS(=O)(=O)c1cccc(C(=O)NCN)c1 + O[N+](=O)[O-] = CS(=O)(=O)c1cc(C(=O)NCN)cc([N+](=O)[O-])c1 + O	-1.171
CS(=O)(=O)c1cccc(C(=O)NCN)c1 + ClCl = CS(=O)(=O)c1cccc(C(=O)NC(N)Cl)c1 + Cl	-1.335
CS(=O)(=O)c1cccc(C(=O)NCN)c1 + ClCl = CS(=O)(=O)c1cccc(C(=O)NCN)c1Cl + Cl	-0.946
COC(=O)N1CC(C(F)(F)F)CCC1C(F)F + C = COC(=O)N1CC(C)CCC1C(F)F + FC(F)F	0.429
COC(=O)N1CC(C(F)(F)F)CCC1C(F)F + ClCl = COC(=O)N1CC(C(F)(F)F)CCC1C(F)(F)Cl + Cl	-1.249
COC(=O)N1CC(C(F)(F)F)CCC1C(F)F + ClCl = COC(=O)N1C(Cl)C(C(F)(F)F)CCC1C(F)F + Cl	-1.169
COC(=O)N1CC(C(F)(F)F)CCC1C(F)F + O = CO + O=C(O)N1CC(C(F)(F)F)CCC1C(F)F	0.192
COC(=O)N1CC(C(F)(F)F)CCC1C(F)F + C = COC(=O)N1CC(C(F)(F)F)CCC1C + FCF	0.305
C=C(C)C(C)OS(C)(=O)=O + O = C=C(C)C(C)O + CS(=O)(=O)O	0.186
C=C(C)C(C)OS(C)(=O)=O + Cl = CC(OS(C)(=O)=O)C(C)(C)Cl	-0.744
C=C(C)C(C)OS(C)(=O)=O + C=CC=C = CC(OS(C)(=O)=O)C1(C)CC=CCC1	-1.712
C=C(C)C(C)OS(C)(=O)=O + N = C=C(C)C(C)N + CS(=O)(=O)O	0.107
C=C(C)C(C)OS(C)(=O)=O + ClCl = C=C(C)C(CCl)OS(C)(=O)=O + Cl	-1.128
C=C(C)C(C)OS(C)(=O)=O + Cl = CC(CCl)C(C)OS(C)(=O)=O	-0.635
C=C(C)C(C)OS(C)(=O)=O + [H][H] = CC(C)C(C)OS(C)(=O)=O	-1.279
C=C(C)C(C)OS(C)(=O)=O + Br = CC(OS(C)(=O)=O)C(C)(C)Br	-0.811
CC(=O)c1cccc(NCC#N)c1 + CN = CN=C(C)c1cccc(NCC#N)c1 + O	0.010
CC(=O)c1cccc(NCC#N)c1 + O[N+](=O)[O-] = CC(=O)c1ccc([N+](=O)[O-])c(NCC#N)c1 + O	-1.302
CC(=O)c1cccc(NCC#N)c1 + O = CC(O)(O)c1cccc(NCC#N)c1	-0.133
CC(=O)c1cccc(NCC#N)c1 + O[N+](=O)[O-] = CC(=O)c1cc(NCC#N)ccc1[N+](=O)[O-] + O	-1.070
CC(=O)c1cccc(NCC#N)c1 + ClCl = N#CCNc1cccc(C(=O)CCl)c1 + Cl	-1.037
CC(=O)c1cccc(NCC#N)c1 + CO = COC(C)(O)c1cccc(NCC#N)c1	-0.317
CC(=O)c1cccc(NCC#N)c1 + ClCl = CC(=O)c1cccc(NC(Cl)C#N)c1 + Cl	-1.177
CC(=O)c1cccc(NCC#N)c1 + NO = CC(=NO)c1cccc(NCC#N)c1 + O	-0.437
C=CC(CC(C)=O)OC(=O)C[SiH3] + C#N = C=CC(CC(C)(O)C#N)OC(=O)C[SiH3]	-0.399
C=CC(CC(C)=O)OC(=O)C[SiH3] + Cl = CC(=O)CC(CCCl)OC(=O)C[SiH3]	-0.669
C=CC(CC(C)=O)OC(=O)C[SiH3] + O = C=CC(CC(C)(O)O)OC(=O)C[SiH3]	-0.404
C=CC(CC(C)=O)OC(=O)C[SiH3] + O = CC(=O)CC(CCO)OC(=O)C[SiH3]	-0.450
C=CC(CC(C)=O)OC(=O)C[SiH3] + C = C=CC(CC(C)=O)OC=O + CC[SiH3]	0.508
C=CC(CC(C)=O)OC(=O)C[SiH3] + O = CC(=O)CC(OC(=O)C[SiH3])C(C)O	-0.597
C=CC(CC(C)=O)OC(=O)C[SiH3] + NO = C=CC(CC(C)=NO)OC(=O)C[SiH3] + O	-0.505
C=CC(CC(C)=O)OC(=O)C[SiH3] + C = C=CCOC(=O)C[SiH3] + CCC(C)=O	0.247
CC(=O)OCS(=O)(=O)NCc1ccccc1 + ClCl = CC(=O)OCS(=O)(=O)NC(Cl)c1ccccc1 + Cl	-1.239
CC(=O)OCS(=O)(=O)NCc1ccccc1 + O[N+](=O)[O-] = CC(=O)OCS(=O)(=O)NCc1cccc([N+](=O)[O-])c1 + O	-1.290
CC(=O)OCS(=O)(=O)NCc1ccccc1 + O[N+](=O)[O-] = CC(=O)OCS(=O)(=O)NCc1ccccc1[N+](=O)[O-] + O	-1.222
CC(=O)OCS(=O)(=O)NCc1ccccc1 + ClCl = CC(=O)OCS(=O)(=O)NCc1ccc(Cl)cc1 + Cl	-1.266
CC(=O)OCS(=O)(=O)NCc1ccccc1 + ClCl = CC(=O)OCS(=O)(=O)NCc1ccccc1Cl + Cl	-1.336
CC(=O)OCS(=O)(=O)NCc1ccccc1 + O = CC(=O)O + O=S(=O)(CO)NCc1ccccc1	0.073
CC(=O)OCS(=O)(=O)NCc1ccccc1 + C = CNS(=O)(=O)COC(C)=O + Cc1ccccc1	0.198
CC(=O)OCS(=O)(=O)NCc1ccccc1 + ClCl = O=C(CCl)OCS(=O)(=O)NCc1ccccc1 + Cl	-1.013
C#Cc1ccc(O)c(Br)c1 + ClCl = C#Cc1cc(Cl)c(O)c(Br)c1 + Cl	-1.150
C#Cc1ccc(O)c(Br)c1 + [H][H] = C=Cc1ccc(O)c(Br)c1	-1.779
C#Cc1ccc(O)c(Br)c1 + O[N+](=O)[O-] = C#Cc1cc(Br)c(O)cc1[N+](=O)[O-] + O	-1.041
C#Cc1ccc(O)c(Br)c1 + Cl = C#Cc1ccc(O)c(Cl)c1 + Br	0.058
C#Cc1ccc(O)c(Br)c1 + ClCl = C#Cc1ccc(O)c(Br)c1Cl + Cl	-1.137
C#Cc1ccc(O)c(Br)c1 + O[N+](=O)[O-] = C#Cc1cc(Br)c(O)c([N+](=O)[O-])c1 + O	-1.229
C#Cc1ccc(O)c(Br)c1 + C = C#C + Cc1ccc(O)c(Br)c1	0.348
CC(=O)C1SC1(N)F + CN = CN=C(C)C1SC1(N)F + O	-0.072
CC(=O)C1SC1(N)F + [H][H] = CC(O)C1SC1(N)F	-0.690
CC(=O)C1SC1(N)F + C = CC + NC1(F)SC1C=O	0.427
CC(=O)C1SC1(N)F + OO = CC(=O)C1S(=O)C1(N)F + O	-1.990
CC(=O)C1SC1(N)F + O = CC(O)(O)C1SC1(N)F	-0.220
CC(=O)C1SC1(N)F + NO = CC(=NO)C1SC1(N)F + O	-0.472
CC(=O)C1SC1(N)F + ClCl = CC(=O)C1(Cl)SC1(N)F + Cl	-1.088
CC(=O)C1SC1(N)F + CO = COC(C)(O)C1SC1(N)F	-0.508
O=[N+]([O-])c1cccc(S(=O)(=O)NCF)c1 + O[N+](=O)[O-] = O=[N+]([O-])c1ccc([N+](=O)[O-])c(S(=O)(=O)NCF)c1 + O	-0.974
O=[N+]([O-])c1cccc(S(=O)(=O)NCF)c1 + O[N+](=O)[O-] = O=[N+]([O-])c1ccc(S(=O)(=O)NCF)cc1[N+](=O)[O-] + O	-0.760
O=[N+]([O-])c1cccc(S(=O)(=O)NCF)c1 + ClCl = O=[N+]([O-])c1cccc(S(=O)(=O)NC(F)Cl)c1 + Cl	-1.189
O=[N+]([O-])c1cccc(S(=O)(=O)NCF)c1 + 3 [H][H] = Nc1cccc(S(=O)(=O)NCF)c1 + 2 O	-4.862
O=[N+]([O-])c1cccc(S(=O)(=O)NCF)c1 + ClCl = O=[N+]([O-])c1ccc(Cl)c(S(=O)(=O)NCF)c1 + Cl	-1.024
O=[N+]([O-])c1cccc(S(=O)(=O)NCF)c1 + ClCl = O=[N+]([O-])c1cc(Cl)cc(S(=O)(=O)NCF)c1 + Cl	-1.170